A distorted molecule: computed positions (Å), relaxed positions (Å), forces (eV/Å, ±0.009) and work on the way back, half of force times distance (eV); atoms in the order of the SMILES, hydrogens last

# O=C[C@H](/C=C/c1ccco1)C(F)(F)F

21
positions, relaxed positions, forces, work
O -1.623 -1.113 -3.174 -1.605 -1.149 -3.218 1.032 -0.223 -1.009 0.036
C -0.463 -1.244 -2.813 -0.513 -1.217 -2.718 -6.887 -1.391 5.238 0.402
C -0.336 -1.640 -1.309 -0.296 -1.664 -1.277 0.841 -1.677 0.540 0.046
C 0.122 -0.475 -0.472 0.151 -0.487 -0.462 2.610 -1.389 -2.170 0.035
C -0.603 0.116 0.425 -0.649 0.111 0.429 -4.758 -2.683 0.070 0.116
C -0.293 1.178 1.184 -0.283 1.269 1.205 -1.089 5.612 4.729 0.300
C -1.029 2.018 2.115 -0.970 1.993 2.134 2.151 -1.071 -0.992 0.067
C -0.105 3.084 2.570 -0.095 3.038 2.559 -1.326 -4.565 -3.471 0.117
C 1.002 2.869 1.868 1.055 2.868 1.860 3.760 -0.471 -1.395 0.105
O 0.911 1.706 1.052 0.961 1.798 1.030 1.854 2.460 0.690 0.152
C 0.727 -2.817 -1.173 0.722 -2.784 -1.234 -3.151 2.972 -2.513 0.134
F 0.324 -3.773 -2.007 0.344 -3.805 -2.010 0.010 -1.130 0.074 0.018
F 0.860 -3.243 0.015 0.888 -3.255 0.001 0.407 -1.252 2.205 -0.002
F 1.863 -2.374 -1.638 1.921 -2.376 -1.674 2.021 0.260 -0.282 0.063
H 0.301 -0.863 -3.260 0.393 -0.915 -3.269 4.965 1.938 -3.337 0.193
H -1.320 -2.065 -0.957 -1.241 -2.061 -0.909 0.947 0.649 -0.542 0.026
H 1.191 -0.181 -0.604 1.146 -0.100 -0.643 -1.004 -0.033 -0.041 0.022
H -1.649 -0.260 0.637 -1.647 -0.269 0.607 1.180 0.343 -0.523 0.007
H -1.998 1.824 2.519 -1.975 1.800 2.465 -0.388 -0.059 -0.058 -0.002
H -0.296 3.728 3.295 -0.292 3.807 3.284 -0.664 2.885 2.746 0.098
H 2.062 3.371 1.840 1.989 3.397 1.840 -2.510 -1.178 0.037 0.076

Sum of the work: 2.009 eV. Energy above the relaxed shape: 1.967 eV